Computed reaction thermochemistry (isolated molecules, 298.15 K, ±0.04 eV)

{"reaction": "CC(=O)Nc1cc(N)cc(C(F)(F)F)c1 + C → CC(=O)Nc1cc(C)cc(N)c1 + FC(F)F", "reaction_enthalpy_ev": 0.251}